Geometry (calculated, gas phase, Å, at the energy minimum)

35
C10H12F3N3O5S2
C 0.763 -1.634 -4.061
H -0.722 0.893 4.503
H 0.982 -1.072 -4.958
H -1.238 3.855 2.068
N -0.146 -0.793 0.430
H -1.239 1.273 -0.559
F 1.374 1.685 -0.894
O -1.422 0.503 -1.112
C -0.334 -1.321 -3.265
O 1.273 -0.888 2.442
C 0.532 1.546 1.749
O 1.827 1.813 1.292
F 3.353 2.150 -0.183
O -0.504 2.173 1.015
H -1.793 -2.712 -0.522
S 0.197 1.850 4.677
C -1.657 -1.843 -1.166
H -0.991 -0.502 -3.516
F 2.584 0.156 -0.004
H 0.681 -1.023 -0.102
C -0.539 -2.090 -2.135
H -1.937 2.266 2.554
H -2.588 -1.663 -1.702
C -1.409 -0.625 -0.282
C 0.392 -3.110 -1.919
C -1.048 2.797 2.224
H 0.305 -3.765 -1.061
O -1.133 -0.225 2.588
N 1.621 -2.619 -3.797
C 2.266 1.449 0.059
N 1.430 -3.366 -2.713
S 0.129 -0.237 1.914
C 0.224 2.416 2.986
H -2.177 -0.566 0.488
H 0.945 3.231 2.963
SMILES: O=S(=O)(N[C@@H](O)Cc1ccnnc1)[C@@]1(OC(F)(F)F)OC[C@H]1S

35
C10H12F3N3O5S2
O 0.999 -0.369 -2.024
O -0.170 3.073 -0.873
C -1.602 -2.091 -0.017
O -0.644 1.185 -3.085
H 1.465 2.616 -3.127
S -0.003 0.640 -1.935
C -0.912 -0.753 0.209
C -1.291 -3.066 1.078
H -0.926 0.561 1.636
C 0.769 2.073 -1.127
H -0.104 4.368 -2.535
C -0.012 -4.779 2.104
F 2.343 1.722 1.948
O 1.405 1.551 0.019
C 1.572 2.963 -2.106
H -2.027 0.621 -0.978
O -1.454 -0.197 1.372
C 0.534 4.029 -1.726
H -2.901 -2.467 2.387
S 3.281 3.366 -1.757
H 0.806 -5.486 2.115
C 1.452 2.283 1.156
H 0.167 -0.899 0.281
N -1.145 0.134 -0.930
H -1.264 -2.480 -0.977
H -2.676 -1.911 -0.079
H 0.423 -3.980 0.148
F 1.782 3.552 0.968
N -0.775 -4.787 3.192
C -0.225 -3.939 1.013
H 0.910 4.860 -1.133
H 3.810 2.410 -2.527
N -1.809 -3.948 3.263
C -2.051 -3.122 2.251
F 0.273 2.269 1.796
SMILES: O=S(=O)(N[C@@H](O)Cc1ccnnc1)[C@]1(OC(F)(F)F)OC[C@H]1S

17
C5H4F6O2
O 0.773 0.739 -0.034
C 0.015 2.092 1.821
C 0.074 -3.124 -0.976
C -0.491 -0.897 -1.148
F -0.396 -3.420 -2.191
H -1.343 -1.200 -1.732
H 1.758 2.360 0.648
H 0.236 2.739 -0.191
F -1.261 1.711 1.710
O 0.483 -1.844 -0.888
F 0.593 1.311 2.727
H -1.077 1.099 -0.957
C 0.732 2.041 0.487
F -0.897 -3.405 -0.108
F 1.108 -3.900 -0.724
C -0.332 0.352 -0.728
F 0.027 3.346 2.284
SMILES: FC(F)(F)CO/C=C\OC(F)(F)F

22
C7H12O3
H -1.160 0.369 -0.883
C -0.109 -0.059 -2.483
H -1.270 1.577 3.979
H 1.596 -1.201 -3.091
H -2.792 1.642 3.050
H 0.371 -1.678 0.564
O -1.467 1.412 0.870
C 0.931 -1.142 -2.226
H 0.409 -2.098 -2.155
H 2.359 0.009 -1.096
H 2.503 -1.728 -0.880
H 0.343 0.932 -2.368
H 1.394 1.210 0.754
C 1.784 -0.912 -0.976
C -1.107 0.993 1.941
O 0.070 0.355 2.126
H -2.105 0.086 3.575
C -1.876 1.088 3.220
C 0.876 0.290 0.985
H -0.455 -0.138 -3.514
C 0.963 -0.820 0.269
O -1.256 -0.188 -1.662
SMILES: CC(=O)O/C=C/CCCO